Calculated positions (Å) and forces (kcal/mol/Å, ±0.2), distorted molecules. Atoms in the order of the SMILES, hydrogens last

CC(=O)N[C@H](Cl)COC(C)=O

Energy above the relaxed shape: 153.1 kcal/mol

21
positions, forces
C 2.089 -2.564 -0.018 254.9 -78.6 13.6
C 0.794 -2.505 0.409 -119.1 71.0 -82.9
O 0.055 -3.453 0.445 -9.2 -4.7 35.6
N 0.271 -1.141 0.121 -4.1 -133.5 30.0
C -1.015 -0.863 0.374 -80.2 -15.6 38.9
Cl -2.086 -0.978 -1.079 -4.6 2.8 -21.0
C -1.339 0.573 1.059 -136.3 -271.5 64.9
O -1.440 1.372 0.204 -2.9 332.0 -271.0
C -0.139 2.203 -0.307 -92.8 -78.4 30.4
C -0.371 3.290 -1.249 -150.8 -47.2 -11.3
O 0.771 1.628 0.116 88.0 8.0 9.9
H 2.689 -3.061 0.986 -30.5 24.9 -54.1
H 2.491 -3.446 -0.819 -45.4 55.7 46.1
H 2.835 -1.683 -0.192 -51.8 -23.6 4.2
H 0.869 -0.438 0.070 77.8 79.4 -7.2
H -1.440 -1.727 0.904 4.6 11.3 9.9
H -0.634 0.592 1.698 109.5 22.2 126.4
H -2.480 0.435 1.371 54.3 -5.7 20.9
H -0.982 2.912 -2.187 42.2 12.6 39.6
H 0.391 3.893 -1.373 99.6 49.8 -29.3
H -1.109 3.986 -0.823 -3.3 -10.9 6.2

CP(C)[C@H](N)CO

Energy above the relaxed shape: 28.1 kcal/mol

19
positions, forces
C 1.776 -1.236 0.199 -7.9 -27.3 8.9
P 0.698 -0.035 1.040 57.2 90.6 -65.3
C 1.657 1.521 -0.195 -14.5 -14.7 40.2
C -0.725 0.052 -0.127 -20.2 -21.0 10.0
N -1.608 1.214 0.023 4.2 -2.1 2.7
C -1.518 -1.173 0.304 -17.0 0.9 -12.2
O -2.719 -1.272 -0.428 -4.4 -3.6 -0.1
H 2.830 -1.130 0.456 -3.7 4.2 3.7
H 1.410 -2.147 0.668 10.4 -16.0 -7.4
H 1.688 -1.331 -0.885 -4.6 5.9 3.4
H 2.685 1.658 0.139 -0.9 -3.8 2.7
H 1.142 2.472 -0.064 -2.1 -2.0 1.6
H 1.661 1.257 -1.255 -6.1 -10.1 5.8
H -0.495 -0.048 -1.191 7.9 0.6 5.3
H -1.663 1.490 0.998 -1.0 0.8 -0.3
H -1.257 2.010 -0.491 1.9 -0.7 1.0
H -1.719 -1.110 1.381 -0.9 0.0 0.2
H -0.951 -2.084 0.121 0.5 -0.7 -0.3
H -3.049 -0.367 -0.488 0.9 -0.9 0.3